Calculated heats of reaction (isolated molecules, 298.15 K, machine-learned potential, ±0.7 kcal/mol)

reaction: type, reaction enthalpy (kcal/mol)
CC(C)(Cl)C=CCC(C)(C)C + Cl = CC(C)C=CCC(C)(C)C + ClCl: reverse of the chlorination of a saturated carbon, 32.8
CC(C=CCC(C)(C)C)CCl + Cl = CC(C)C=CCC(C)(C)C + ClCl: reverse of the chlorination of a saturated carbon, 29.1